## Geometry (computed, isolated molecules, Å, at the energy minimum)

53
C16H29N5O2Si
C 2.69 0.14 -1.42
H -2.42 3.04 2.32
C -0.15 -0.94 -1.78
C -1.15 -0.03 3.43
C 1.42 0.09 2.57
O -3.18 -2.14 1.34
H -1.67 -3.39 0.80
H 4.97 1.76 -1.23
C 1.27 0.41 -4.13
N 5.01 0.76 -1.09
H -0.86 -1.37 -2.50
N -1.34 -1.49 0.16
C 1.18 -0.33 3.87
H 2.39 -2.99 -2.28
H -1.22 0.98 -1.95
H -4.12 2.45 0.92
C 2.21 -2.35 -3.15
C -4.25 1.37 0.94
H -2.76 -0.17 -0.58
O -1.62 2.10 0.65
H 2.43 0.16 2.19
C -0.81 0.38 2.14
C -0.12 -1.85 -0.56
N 4.04 0.18 -1.97
N -3.19 0.75 1.74
H -2.18 -0.05 3.74
N 0.45 0.44 1.72
C -1.77 -0.12 -0.15
H -3.42 -0.23 1.87
C -1.87 0.79 1.12
H -4.30 1.02 -0.09
C -1.55 3.08 1.67
H 0.63 -0.07 -4.87
H 2.35 1.17 -1.27
C -2.11 -2.38 0.80
H 2.65 -0.34 -0.43
H -0.65 2.97 2.26
H -1.52 4.04 1.16
H 3.15 -2.23 -3.69
H -5.20 1.14 1.42
H 0.02 0.94 -0.70
H 2.01 -0.60 4.52
H 0.82 1.36 -3.85
H 1.52 -2.87 -3.81
H 0.75 -1.65 0.07
C -0.75 0.35 -1.20
H 4.74 0.58 -0.13
H -0.13 -2.92 -0.80
Si 1.50 -0.69 -2.64
H 2.23 0.62 -4.59
H 4.36 -0.76 -2.16
C -0.13 -0.40 4.31
H -0.37 -0.72 5.31

Structure: CN[C@@](OC)(c1ccccn1)[C@H]1C[C@@H]([Si](C)(C)CNN)CN1C=O

53
C16H29N5O2Si
N 1.35 3.05 3.76
C -2.01 0.50 -3.80
H 2.68 -2.45 -0.42
C -1.36 -1.90 -2.70
H -2.27 -0.22 -0.42
C -2.60 -1.76 -3.32
H 1.46 2.56 5.68
C 0.62 -0.50 -0.43
H -1.65 1.18 4.68
H 1.22 0.10 4.05
O -1.35 -3.02 1.25
H -2.36 0.05 3.52
N 0.73 2.75 5.01
H 0.54 -2.92 0.50
H 1.53 -0.75 0.10
H 2.94 -3.50 -1.79
H 2.89 0.72 -3.91
C -1.91 1.04 3.63
H 1.20 -2.60 -2.93
C -2.93 -0.53 -3.88
H -3.88 -0.38 -4.37
N 1.30 -2.25 -1.99
C 2.66 -2.49 -1.50
C 0.28 1.00 -0.24
C 0.83 -0.88 -1.92
H 0.48 -1.08 2.96
H -1.08 -2.83 -2.23
Si -0.39 1.21 2.56
H -0.45 3.68 2.79
H 0.20 3.55 5.35
C -1.62 -0.30 0.46
C 0.36 2.94 2.69
H 0.87 3.18 1.75
H -2.23 1.47 -4.22
C 2.17 -0.07 -3.72
C -0.44 -2.45 0.67
H 1.72 4.00 3.77
H -2.66 1.78 3.36
C -0.50 -0.80 -2.66
H 1.32 0.04 -4.40
H -3.29 -2.59 -3.35
H -1.57 1.86 0.52
H 3.40 -1.79 -1.89
H 1.15 1.54 0.11
N -0.51 -1.20 0.17
O 1.77 0.07 -2.37
C 0.89 -0.07 3.03
N -0.82 0.38 -3.20
H 2.65 -1.04 -3.90
H -2.20 -0.72 1.28
C -0.91 1.02 0.75
H 1.77 -0.01 2.38
H -0.01 1.43 -1.20

Structure: CN[C@@](OC)(c1ccccn1)[C@H]1C[C@H]([Si](C)(C)CNN)CN1C=O

49
C18H27NO3
H -1.89 -0.00 -1.25
C -0.71 0.50 2.39
H 2.33 -1.22 0.15
H 0.00 -0.36 -4.17
H -0.94 -0.44 0.49
C 2.70 2.25 0.66
H 0.48 -4.19 -2.00
C 1.15 2.09 2.58
C 2.26 -2.14 -0.44
H 1.78 1.46 3.21
H -4.26 0.08 4.27
H 4.04 2.35 -1.02
H 1.67 -0.31 -3.62
C 0.17 -0.03 -2.05
H 1.69 -2.89 0.13
C 3.09 2.00 -0.64
C -0.69 0.55 0.86
O 1.67 -1.92 -1.70
H -1.01 -3.82 -1.11
H -0.14 -2.31 -3.46
C 1.01 0.79 -1.05
H 1.43 3.12 2.79
H -4.84 1.54 3.43
H -1.10 -4.34 -2.79
N -0.50 -2.36 -2.52
C 0.62 1.05 0.29
H -0.94 2.62 2.51
C 0.69 0.13 -3.48
C -4.27 0.62 3.33
O -2.95 1.03 2.98
C 0.29 -1.53 -1.66
H 0.72 1.18 -3.75
H -1.38 1.49 -2.05
C -1.31 0.40 -2.07
H 2.57 1.08 -2.48
H -1.78 0.05 -2.99
H -1.50 1.22 0.54
C 1.47 1.78 1.13
C -2.07 0.02 2.83
H 3.26 -2.52 -0.62
H -0.43 1.90 4.03
H -0.07 -1.69 -0.64
H -0.01 -0.27 2.73
C 2.24 1.28 -1.48
C -0.52 -3.75 -2.08
C -0.30 1.85 2.95
O -2.37 -1.14 2.99
H 3.34 2.82 1.32
H -4.69 -0.02 2.56

Structure: CN[C@@H](OC)C(C)(C)c1cccc2c1C[C@H](C(=O)OC)CC2

28
C7H11BClN3O4S
O 0.90 -1.74 2.95
H -4.90 2.34 -1.12
H 0.35 -3.83 1.87
H 2.99 0.33 -1.36
S -0.66 0.13 0.66
H -4.83 0.88 -2.10
C 0.98 0.77 0.64
H 1.36 -1.60 -0.90
C 2.29 -1.25 0.86
O 2.01 0.20 1.27
N 2.28 -1.50 -0.51
H 4.21 -0.88 -0.95
C -3.48 0.86 -0.46
H 3.31 -1.34 1.24
C 0.99 1.94 -0.05
B 1.32 -2.17 1.73
N -0.21 2.37 -0.56
H 1.20 -0.85 3.13
N -2.43 1.71 -0.71
Cl 2.39 2.90 -0.28
H -2.57 2.55 -1.24
H -5.59 0.82 -0.51
O 0.93 -3.38 1.26
O -3.32 -0.16 0.19
C 3.20 -0.74 -1.34
H 3.17 -1.13 -2.35
C -1.13 1.51 -0.27
C -4.78 1.26 -1.08

Structure: CN[C@@H](Oc1sc(NC(C)=O)nc1Cl)B(O)O

41
C14H20F2N2OS2
C 0.38 -3.11 0.93
H 2.89 1.94 -0.41
C -1.52 0.01 -3.91
H 0.52 1.79 0.33
H 2.85 -0.27 2.47
H -2.30 -0.52 -4.45
H -0.13 1.82 2.65
C -0.59 -0.16 -1.53
N -0.14 -0.29 2.25
H 0.74 2.49 -1.84
N 2.19 1.57 1.60
H -1.50 -1.20 2.06
H -0.39 -3.08 0.17
H -0.07 -3.12 1.92
C 0.94 1.85 -2.70
C -2.02 -0.92 0.27
H -1.21 0.83 3.64
C -3.08 -0.98 -0.63
H -3.75 -0.70 -2.63
F 4.01 1.29 2.86
F 2.06 1.00 3.79
C -2.91 -0.63 -1.95
H 0.18 2.02 -3.46
H -4.03 -1.33 -0.25
H 3.19 0.24 0.19
S 1.03 0.12 -2.21
C 2.77 0.81 2.64
C 0.40 -0.30 0.87
C -1.66 -0.25 -2.43
H 1.91 2.10 -3.12
H 0.61 -0.49 2.90
O -2.30 -1.38 1.51
C -0.80 0.97 2.64
C 2.60 1.15 0.26
H -1.64 1.07 -4.14
S 1.53 -1.74 0.72
H -1.63 1.16 1.97
C -0.75 -0.44 -0.14
C 1.19 1.00 0.66
H 0.98 -4.01 0.80
H -0.55 -0.31 -4.28

Structure: CN[C@@](SC)(c1c(O)ccc(C)c1SC)[C@@H]1C[N@]1C(F)F